Boat cut from magnesium oxide, Mg19O19, heated, 1.5 ps at each temperature, calculated

| temperature (K) | bonds left from before heating | pieces | outcome |
| --- | --- | --- | --- |
| 300 | 98% | 1 | bends but holds |
| 700 | 95% | 1 | bends but holds |
| 1100 | 84% | 1 | rearranges |
| 1600 | 87% | 1 | bends but holds |
| 2200 | 80% | 1 | rearranges |

* * *

Cup cut from germanium, Ge68H78, heated, 1.5 ps at each temperature

temperature (K),bonds left from before heating,pieces,outcome
300,100%,1,holds its shape
700,99%,1,holds its shape
1100,98%,1,holds its shape
1600,96%,1,holds its shape
2200,71%,7,breaks up

Pieces at the end of 2200 K: Ge67H69, GeH2, 2 H2 (hydrogen) and 3 H

* * *

Fish cut from silicon, H38Si29, heated, 1.5 ps at each temperature

temperature (K)  bonds left from before heating  pieces  outcome
300              100%                            1       holds its shape
700              100%                            1       holds its shape
1100             100%                            1       holds its shape
1600             100%                            1       holds its shape
2200             97%                             1       bends but holds

* * *

Mushroom cut from calcium oxide, Ca15O15, heated, 1.5 ps at each temperature

| temperature (K) | bonds left from before heating | pieces | outcome |
| --- | --- | --- | --- |
| 300 | 100% | 1 | bends but holds |
| 700 | 87% | 1 | bends but holds |
| 1100 | 87% | 1 | bends but holds |
| 1600 | 87% | 1 | bends but holds |
| 2200 | 83% | 1 | rearranges |

Relaxed (Å):
Ca (-2.31, -1.65, 8.47); O (-1.73, -0.52, 10.19); Ca (-0.07, -4.65, 7.00); Ca (0.62, -3.31, 3.21); O (0.19, -3.28, 5.34); Ca (0.61, -2.18, 8.50); O (-1.26, -3.44, 8.28); Ca (-0.07, -0.79, 11.48); Ca (-0.22, -0.06, 1.43); O (-0.56, -1.48, 2.94); Ca (-0.39, -1.09, 5.18); O (-0.62, -0.48, 7.43); Ca (-0.72, 1.14, 9.05); O (0.99, 1.02, 10.76); O (0.72, 2.40, 8.04); O (1.85, -4.01, 7.76); O (2.64, -2.78, 3.60); Ca (2.38, -2.63, 5.84); O (2.82, -1.36, 7.75); Ca (3.20, -3.09, 9.33); O (1.52, -2.00, 10.55); O (1.74, 0.26, 1.44); Ca (2.59, -0.63, 3.17); O (1.69, -0.37, 5.16); Ca (1.79, 0.65, 7.09); O (3.53, 1.26, 8.89); Ca (2.93, -0.27, 10.53); Ca (2.05, 2.65, 9.61); O (4.66, -1.57, 9.96); Ca (4.74, -0.41, 8.22)

* * *

Rocket cut from gold, Au44

Root-mean-square spreads of the atoms along three axes (Å): as cut 5.9 × 2.5 × 2.3, relaxed 4.3 × 1.9 × 1.9

Energy released: 22.5 eV, error not measured

As cut (Å):
Au (-4.10, -6.07, -2.06); Au (-4.04, -4.04, -4.06); Au (-4.04, -4.06, -0.02); Au (-4.08, -2.03, -2.06); Au (-4.05, 4.07, -4.03); Au (-4.06, 4.09, -0.00); Au (-4.04, 6.04, -2.02); Au (-2.03, -4.04, -2.02); Au (-2.02, -2.01, -0.03); Au (-2.03, -2.02, 4.05); Au (-2.00, -2.02, 8.08); Au (-2.02, -1.99, 12.13); Au (-2.06, 0.04, -2.04); Au (-2.00, -0.05, 2.02); Au (-2.04, 0.02, 6.08); Au (-2.02, 0.02, 10.12); Au (-2.00, -0.02, 14.16); Au (-2.03, 2.05, 0.00); Au (-2.02, 2.01, 4.06); Au (-2.00, 2.02, 8.08); Au (-1.99, 2.03, 12.12); Au (-2.00, 4.03, -2.02); Au (-0.02, -2.01, 2.05); Au (-0.02, -2.06, 6.05); Au (0.00, -2.00, 10.11); Au (-0.01, -2.02, 14.14); Au (0.01, 0.02, 0.02); Au (-0.01, 0.01, 4.06); Au (-0.02, 0.04, 8.07); Au (-0.04, -0.01, 12.16); Au (0.03, -0.01, 16.21); Au (0.04, 2.03, 2.02); Au (-0.01, 2.02, 6.06); Au (-0.02, 2.00, 10.11); Au (-0.00, 2.02, 14.16); Au (2.03, -0.01, -2.01); Au (1.99, 0.04, 2.01); Au (2.05, -0.03, 6.10); Au (2.04, -0.02, 10.14); Au (2.01, 2.02, 0.02); Au (4.09, 0.03, -4.07); Au (4.04, -0.02, 0.01); Au (4.05, 2.03, -1.99); Au (6.11, 0.01, -2.03)

Relaxed (Å):
Au -1.21 -3.74 0.21
Au 0.52 -2.48 -1.45
Au -0.90 -3.62 2.94
Au -1.95 -1.37 -1.17
Au -2.27 1.15 -2.21
Au -3.77 2.77 2.10
Au -2.80 3.24 -0.48
Au 0.87 -2.28 1.29
Au -2.44 -1.74 1.50
Au -2.65 -1.91 4.19
Au -2.97 -2.16 6.84
Au -3.05 -2.45 9.45
Au 0.23 0.07 -2.35
Au -3.62 0.28 2.99
Au -3.63 0.25 5.67
Au -3.55 0.04 8.36
Au -2.38 -0.22 10.80
Au -1.13 2.68 1.64
Au -2.00 2.20 4.35
Au -2.38 2.20 7.08
Au -2.79 2.24 9.73
Au -3.04 0.67 0.37
Au 0.95 -1.91 4.00
Au -0.71 -3.22 5.67
Au -0.49 -1.95 8.13
Au -0.74 -2.52 10.81
Au -0.18 0.20 0.39
Au -0.78 0.05 3.02
Au -0.83 -0.38 5.81
Au 0.49 -0.21 10.07
Au -0.37 -0.53 12.63
Au 0.75 2.38 3.54
Au 0.17 2.30 6.17
Au -0.20 2.16 8.81
Au -0.70 1.88 11.45
Au -0.24 2.64 -1.12
Au 2.03 0.05 2.33
Au 1.86 0.41 5.03
Au 1.22 0.14 7.58
Au 1.52 2.47 0.98
Au 2.35 -0.81 -0.47
Au 3.85 1.16 0.66
Au 2.23 1.77 -1.60
Au 4.42 0.25 -1.82

* * *

Spider cut from potassium bromide, K18Br18, heated, 1.5 ps at each temperature

| temperature (K) | bonds left from before heating | pieces | outcome |
| --- | --- | --- | --- |
| 300 | 100% | 1 | bends but holds |
| 700 | 99% | 1 | bends but holds |
| 1100 | 88% | 1 | bends but holds |
| 1600 | 68% | 1 | loses its order |
| 2200 | 53% | 1 | loses its order and draws into a ball |